**Calculated conformers (isolated molecules, atoms numbered as in the SMILES, hydrogens last, from a machine-learned potential, ±0.4 kJ/mol)**

CC(C)/C(O)=C\C(=O)Cc1ccc(F)cc1:

| conformer | shape | relative energy (kJ/mol) |
| --- | --- | --- |
| 1 | C1-C2-C4-O5 -42°; C2-C4-O5-H24 -177°; C4-C6-C7-O8 11°; C6-C7-C9-C10 -66°; C7-C9-C10-C11 -58° | 0.00 |
| 2 | C1-C2-C4-O5 -45°; C2-C4-O5-H24 -177°; C4-C6-C7-O8 8°; C6-C7-C9-C10 -75°; C7-C9-C10-C11 119° | 0.04 |
| 3 | C1-C2-C4-O5 40°; C2-C4-O5-H24 177°; C4-C6-C7-O8 -6°; C6-C7-C9-C10 -65°; C7-C9-C10-C11 113° | 0.46 |
| 4 | C1-C2-C4-O5 -77°; C2-C4-O5-H24 177°; C4-C6-C7-O8 -7°; C6-C7-C9-C10 -67°; C7-C9-C10-C11 119° | 0.46 |
| 5 | C1-C2-C4-O5 35°; C2-C4-O5-H24 -7°; C4-C6-C7-O8 -9°; C6-C7-C9-C10 -71°; C7-C9-C10-C11 -69° | 3.30 |

C#CC[C@H](C#N)C(F)F:

| conformer | shape | relative energy (kJ/mol) |
| --- | --- | --- |
| 1 | C2-C3-C4-C5 -174°; C3-C4-C7-F8 64° | 0.00 |
| 2 | C2-C3-C4-C5 -65°; C3-C4-C7-F8 -63° | 1.00 |
| 3 | C2-C3-C4-C5 -65°; C3-C4-C7-F8 61° | 5.77 |
| 4 | C2-C3-C4-C5 -166°; C3-C4-C7-F8 -68° | 7.61 |
| 5 | C2-C3-C4-C5 50°; C3-C4-C7-F8 -60° | 9.36 |

14
C#CC[C@H](C#N)C(F)F conformer 1, 0.00 kJ/mol
C 2.0672 0.2832 -1.9026
C 1.2207 0.6613 -1.1337
C 0.1740 1.0739 -0.2028
C -0.7915 -0.0851 0.1019
C -1.9039 0.3844 0.9312
N -2.7759 0.7929 1.5693
C -0.0701 -1.2372 0.7820
F 0.4027 -0.8401 1.9869
F -0.9314 -2.2569 0.9934
H 2.8212 -0.0322 -2.5806
H -0.3937 1.9003 -0.6273
H 0.6155 1.4260 0.7289
H -1.2002 -0.4727 -0.8320
H 0.7653 -1.5980 0.1854

14
C#CC[C@H](C#N)C(F)F conformer 2, 1.00 kJ/mol
C -1.1602 2.8002 -0.0466
C -0.8879 1.6867 0.3210
C -0.5236 0.3330 0.7241
C 0.4768 -0.2907 -0.2633
C -0.1164 -0.4801 -1.5891
N -0.5821 -0.6525 -2.6324
C 1.0054 -1.6228 0.2494
F 1.6869 -1.4047 1.4005
F -0.0208 -2.4553 0.5375
H -1.4090 3.7815 -0.3663
H -1.4112 -0.2946 0.7833
H -0.0622 0.3494 1.7106
H 1.3372 0.3711 -0.3722
H 1.6671 -2.1213 -0.4565

14
C#CC[C@H](C#N)C(F)F conformer 3, 5.77 kJ/mol
C -1.2246 -1.6277 2.2615
C -0.5005 -1.2994 1.3576
C 0.3579 -0.8579 0.2648
C 0.0555 0.5923 -0.1475
C -1.2938 0.7169 -0.7039
N -2.3612 0.7926 -1.1386
C 1.0909 1.0819 -1.1454
F 1.0577 0.3225 -2.2650
F 0.8288 2.3564 -1.5032
H -1.8669 -1.9267 3.0522
H 0.2325 -1.5090 -0.5993
H 1.4030 -0.9198 0.5724
H 0.1215 1.2393 0.7282
H 2.0992 1.0384 -0.7339

14
C#CC[C@H](C#N)C(F)F conformer 4, 7.61 kJ/mol
C 0.0690 -2.4888 -1.4710
C 0.2640 -1.3287 -1.2157
C 0.4847 0.0863 -0.9355
C -0.4454 0.6383 0.1616
C -0.4076 2.1038 0.1552
N -0.3698 3.2587 0.1480
C -0.0910 0.1523 1.5642
F -0.3342 -1.1710 1.6643
F 1.2277 0.3467 1.8004
H -0.0961 -3.5149 -1.6874
H 0.3070 0.6596 -1.8447
H 1.5192 0.2599 -0.6428
H -1.4724 0.3274 -0.0349
H -0.6552 0.6702 2.3383